## Calculated electron affinities of radicals (isolated molecules, 298.15 K, from a machine-learned potential, ±0.5 kcal/mol)

{"radical": "CC1CCCC1[N]C(=O)c1cnnnc1", "anion": "CC1CCCC1[N-]C(=O)c1cnnnc1", "electron_affinity_kcal_per_mol": 84.9}
{"radical": "[O]CCc1ncco1", "anion": "[O-]CCc1ncco1", "electron_affinity_kcal_per_mol": 48.8}
{"radical": "C[C](O)C(=O)OCC(=O)O", "anion": "C[C-](O)C(=O)OCC(=O)O", "electron_affinity_kcal_per_mol": 50.2}
{"radical": "CC(O)C(=O)O[CH]C(=O)O", "anion": "CC(O)C(=O)O[CH-]C(=O)O", "electron_affinity_kcal_per_mol": 50.0}
{"radical": "CC(O)C(=O)OCC([O])=O", "anion": "CC(O)C(=O)OCC(=O)[O-]", "electron_affinity_kcal_per_mol": 93.9}